**Computed bond strengths (gas phase, 298.15 K, ±0.6 kcal/mol)**

CN(CO)C(=O)CN

bond: radicals formed, bond dissociation enthalpy (kcal/mol)
C-N: [CH3] + NCC(=O)[N]CO, 90.4
C-N: C[N]C(=O)CN + [CH2]O, 92.2
C-O: [CH2]N(C)C(=O)CN + [OH], 91.8
C-N: C[N]CO + NC[C]=O, 92.4
C-C: CN([C]=O)CO + [CH2]N, 80.9
C-N: [CH2]C(=O)N(C)CO + [NH2], 83.5
C-H: [CH2]N(CO)C(=O)CN + [H], 93.5
C-H: CN([CH]O)C(=O)CN + [H], 93.0
O-H: CN(C[O])C(=O)CN + [H], 107.8
C-H: CN(CO)C(=O)[CH]N + [H], 81.1
N-H: CN(CO)C(=O)C[NH] + [H], 100.6

CN(CO)C(=O)CO

C-N: [CH3] + O=C(CO)[N]CO, 91.5
C-N: C[N]C(=O)CO + [CH2]O, 92.9
C-O: [CH2]N(C)C(=O)CO + [OH], 91.3
C-N: C[N]CO + O=[C]CO, 95.2
C-C: CN([C]=O)CO + [CH2]O, 85.8
C-O: [CH2]C(=O)N(C)CO + [OH], 92.7
C-H: [CH2]N(CO)C(=O)CO + [H], 96.1
C-H: CN([CH]O)C(=O)CO + [H], 97.1
O-H: CN(C[O])C(=O)CO + [H], 107.1
C-H: CN(CO)C(=O)[CH]O + [H], 84.7
O-H: CN(CO)C(=O)C[O] + [H], 107.9

CN(CO)C(=O)CS

C-N: [CH3] + O=C(CS)[N]CO, 90.4
C-N: C[N]C(=O)CS + [CH2]O, 92.1
C-O: [CH2]N(C)C(=O)CS + [OH], 92.1
C-N: C[N]CO + O=[C]CS, 92.8
C-C: CN([C]=O)CO + [CH2]S, 80.3
C-S: [CH2]C(=O)N(C)CO + [SH], 70.9
C-H: [CH2]N(CO)C(=O)CS + [H], 93.8
C-H: CN([CH]O)C(=O)CS + [H], 97.5
O-H: CN(C[O])C(=O)CS + [H], 107.6
C-H: CN(CO)C(=O)[CH]S + [H], 84.8
S-H: CN(CO)C(=O)C[S] + [H], 88.0

CN(CO)C(=O)Cc1ccc(C(F)(F)F)cc1

C-N: [CH3] + O=C(Cc1ccc(C(F)(F)F)cc1)[N]CO, 90.2
C-N: C[N]C(=O)Cc1ccc(C(F)(F)F)cc1 + [CH2]O, 92.4
C-O: [CH2]N(C)C(=O)Cc1ccc(C(F)(F)F)cc1 + [OH], 91.4
C-N: C[N]CO + O=[C]Cc1ccc(C(F)(F)F)cc1, 93.0
C-C: CN([C]=O)CO + [CH2]c1ccc(C(F)(F)F)cc1, 74.5
C-C: [CH2]C(=O)N(C)CO + FC(F)(F)c1cc[c]cc1, 99.7
C-C: CN(CO)C(=O)Cc1cc[c]cc1 + F[C](F)F, 110.4
C-F: CN(CO)C(=O)Cc1ccc([C](F)F)cc1 + [F], 119.2
C-H: [CH2]N(CO)C(=O)Cc1ccc(C(F)(F)F)cc1 + [H], 93.3
C-H: CN([CH]O)C(=O)Cc1ccc(C(F)(F)F)cc1 + [H], 92.4
O-H: CN(C[O])C(=O)Cc1ccc(C(F)(F)F)cc1 + [H], 107.2
C-H: CN(CO)C(=O)[CH]c1ccc(C(F)(F)F)cc1 + [H], 86.3
C-H: CN(CO)C(=O)Cc1[c]cc(C(F)(F)F)cc1 + [H], 113.0
C-H: CN(CO)C(=O)Cc1c[c]c(C(F)(F)F)cc1 + [H], 114.0

CN(CS(C)(=O)=O)C(=O)CC(=O)O

C-N: [CH3] + CS(=O)(=O)C[N]C(=O)CC(=O)O, 92.5
C-N: C[N]C(=O)CC(=O)O + [CH2]S(C)(=O)=O, 93.1
C-S: [CH2]N(C)C(=O)CC(=O)O + C[S](=O)=O, 63.7
C-S: CN(C[S](=O)=O)C(=O)CC(=O)O + [CH3], 72.1
C-N: C[N]CS(C)(=O)=O + O=[C]CC(=O)O, 93.8
C-C: CN([C]=O)CS(C)(=O)=O + [CH2]C(=O)O, 82.2
C-C: [CH2]C(=O)N(C)CS(C)(=O)=O + O=[C]O, 87.9
C-O: CN(CS(C)(=O)=O)C(=O)C[C]=O + [OH], 109.6
C-H: [CH2]N(CS(C)(=O)=O)C(=O)CC(=O)O + [H], 95.0
C-H: CN([CH]S(C)(=O)=O)C(=O)CC(=O)O + [H], 97.9
C-H: [CH2]S(=O)(=O)CN(C)C(=O)CC(=O)O + [H], 104.4
C-H: CN(CS(C)(=O)=O)C(=O)[CH]C(=O)O + [H], 93.0
O-H: CN(CS(C)(=O)=O)C(=O)CC([O])=O + [H], 110.9

CN(CS(C)(=O)=O)C(=O)CC(C)(C)C

C-N: [CH3] + CC(C)(C)CC(=O)[N]CS(C)(=O)=O, 91.4
C-N: C[N]C(=O)CC(C)(C)C + [CH2]S(C)(=O)=O, 93.4
C-S: [CH2]N(C)C(=O)CC(C)(C)C + C[S](=O)=O, 64.9
C-S: CN(C[S](=O)=O)C(=O)CC(C)(C)C + [CH3], 70.8
C-N: C[N]CS(C)(=O)=O + CC(C)(C)C[C]=O, 91.0
C-C: CN([C]=O)CS(C)(=O)=O + [CH2]C(C)(C)C, 87.2
C-C: [CH2]C(=O)N(C)CS(C)(=O)=O + C[C](C)C, 82.8
C-C: C[C](C)CC(=O)N(C)CS(C)(=O)=O + [CH3], 86.2
C-H: [CH2]N(CS(C)(=O)=O)C(=O)CC(C)(C)C + [H], 94.2
C-H: CN([CH]S(C)(=O)=O)C(=O)CC(C)(C)C + [H], 96.6
C-H: [CH2]S(=O)(=O)CN(C)C(=O)CC(C)(C)C + [H], 104.1
C-H: CN(CS(C)(=O)=O)C(=O)[CH]C(C)(C)C + [H], 94.6
C-H: [CH2]C(C)(C)CC(=O)N(C)CS(C)(=O)=O + [H], 102.4

CN(CS(C)(=O)=O)C(=O)CC1CC1

C-N: [CH3] + CS(=O)(=O)C[N]C(=O)CC1CC1, 91.2
C-N: C[N]C(=O)CC1CC1 + [CH2]S(C)(=O)=O, 93.9
C-S: [CH2]N(C)C(=O)CC1CC1 + C[S](=O)=O, 66.9
C-S: CN(C[S](=O)=O)C(=O)CC1CC1 + [CH3], 71.3
C-N: C[N]CS(C)(=O)=O + O=[C]CC1CC1, 92.2
C-C: CN([C]=O)CS(C)(=O)=O + [CH2]C1CC1, 84.7
C-C: [CH2]C(=O)N(C)CS(C)(=O)=O + [CH]1CC1, 95.2
C-H: [CH2]N(CS(C)(=O)=O)C(=O)CC1CC1 + [H], 94.4
C-H: CN([CH]S(C)(=O)=O)C(=O)CC1CC1 + [H], 97.7
C-H: [CH2]S(=O)(=O)CN(C)C(=O)CC1CC1 + [H], 104.4
C-H: CN(CS(C)(=O)=O)C(=O)[CH]C1CC1 + [H], 90.5
C-H: CN(CS(C)(=O)=O)C(=O)C[C]1CC1 + [H], 105.8
C-H: CN(CS(C)(=O)=O)C(=O)CC1[CH]C1 + [H], 109.2

CN(CS(C)(=O)=O)C(=O)CCO

C-N: [CH3] + CS(=O)(=O)C[N]C(=O)CCO, 92.7
C-N: C[N]C(=O)CCO + [CH2]S(C)(=O)=O, 94.0
C-S: [CH2]N(C)C(=O)CCO + C[S](=O)=O, 64.5
C-S: CN(C[S](=O)=O)C(=O)CCO + [CH3], 71.1
C-N: C[N]CS(C)(=O)=O + O=[C]CCO, 93.7
C-C: CN([C]=O)CS(C)(=O)=O + [CH2]CO, 90.4
C-C: [CH2]C(=O)N(C)CS(C)(=O)=O + [CH2]O, 86.1
C-O: [CH2]CC(=O)N(C)CS(C)(=O)=O + [OH], 97.0
C-H: [CH2]N(CS(C)(=O)=O)C(=O)CCO + [H], 94.6
C-H: CN([CH]S(C)(=O)=O)C(=O)CCO + [H], 97.8
C-H: [CH2]S(=O)(=O)CN(C)C(=O)CCO + [H], 104.4
C-H: CN(CS(C)(=O)=O)C(=O)[CH]CO + [H], 96.3
C-H: CN(CS(C)(=O)=O)C(=O)C[CH]O + [H], 94.9
O-H: CN(CS(C)(=O)=O)C(=O)CC[O] + [H], 107.9